## Computed heats of reaction (isolated molecules, 298.15 K, ±4 kJ/mol)

reaction: type | ΔH (kJ/mol) | Gibbs energy of reaction (kJ/mol) | log10 K
Cc1ccc(C(=O)CC(=O)C2CCC2)cc1 + O → Cc1ccc(C(O)(O)CC(=O)C2CCC2)cc1: hydration of the carbonyl group | -23 | 27 | -4.8
Cc1ccc(C(=O)CC(=O)C2CCC2)cc1 + [H][H] → CCC(C)C(=O)CC(=O)c1ccc(C)cc1: opening of the four-membered ring with hydrogen | -142 | -111 | 19.5
Cc1ccc(C(=O)CC(=O)C2CCC2)cc1 + O[N+](=O)[O-] → Cc1ccc(C(=O)CC(=O)C2CCC2)c([N+](=O)[O-])c1 + O: nitration of the aromatic ring with nitric acid | -101 | -95 | 16.6
Cc1ccc(C(=O)CC(=O)C2CCC2)cc1 + NO → Cc1ccc(C(=O)CC(=NO)C2CCC2)cc1 + O: oxime formation | -46 | -38 | 6.6
Cc1ccc(C(=O)CC(=O)C2CCC2)cc1 + NO → Cc1ccc(C(CC(=O)C2CCC2)=NO)cc1 + O: oxime formation | -41 | -33 | 5.7
Cc1ccc(C(=O)CC(=O)C2CCC2)cc1 + ClCl → Cc1ccc(C(=O)CC(=O)C2CCC2Cl)cc1 + Cl: chlorination of a saturated carbon | -133 | -129 | 22.7
Cc1ccc(C(=O)CC(=O)C2CCC2)cc1 + O → Cc1ccc(C(=O)CC(O)(O)C2CCC2)cc1: hydration of the carbonyl group | -30 | 21 | -3.6
Cc1ccc(C(=O)CC(=O)C2CCC2)cc1 + CO → COC(O)(CC(=O)c1ccc(C)cc1)C1CCC1: addition of methanol to the carbonyl group | -44 | 15 | -2.5
NCC(=O)Nc1cccc(N)c1 + ClCl → Nc1cccc(NC(=O)C(N)Cl)c1 + Cl: chlorination of a saturated carbon | -128 | -124 | 21.8
NCC(=O)Nc1cccc(N)c1 + ClCl → NCC(=O)Nc1cc(N)cc(Cl)c1 + Cl: chlorination of the aromatic ring | -125 | -123 | 21.5
NCC(=O)Nc1cccc(N)c1 + C → CC(=O)Nc1cccc(N)c1 + CN: exchange of groups with methane | 29 | 17 | -3.0
NCC(=O)Nc1cccc(N)c1 + O → NCC(=O)O + Nc1cccc(N)c1: hydrolysis of the C(=O)-N bond | 19 | 12 | -2.1
NCC(=O)Nc1cccc(N)c1 + O[N+](=O)[O-] → NCC(=O)Nc1cc(N)ccc1[N+](=O)[O-] + O: nitration of the aromatic ring with nitric acid | -134 | -127 | 22.2
NCC(=O)Nc1cccc(N)c1 + C → CCN + Nc1cccc(NC=O)c1: exchange of groups with methane | 46 | 37 | -6.4
NCC(=O)Nc1cccc(N)c1 + ClCl → NCC(=O)Nc1ccc(Cl)c(N)c1 + Cl: chlorination of the aromatic ring | -128 | -125 | 21.9
NCC(=O)Nc1cccc(N)c1 + O[N+](=O)[O-] → NCC(=O)Nc1cccc(N)c1[N+](=O)[O-] + O: nitration of the aromatic ring with nitric acid | -121 | -113 | 19.7
CCc1cccc(C(=O)CC(N)=O)c1 + O[N+](=O)[O-] → CCc1cc(C(=O)CC(N)=O)cc([N+](=O)[O-])c1 + O: nitration of the aromatic ring with nitric acid | -123 | -117 | 20.5
CCc1cccc(C(=O)CC(N)=O)c1 + ClCl → CCc1ccc(Cl)c(C(=O)CC(N)=O)c1 + Cl: chlorination of the aromatic ring | -106 | -103 | 18.0
CCc1cccc(C(=O)CC(N)=O)c1 + ClCl → CC(Cl)c1cccc(C(=O)CC(N)=O)c1 + Cl: chlorination of a saturated carbon | -125 | -121 | 21.2
CCc1cccc(C(=O)CC(N)=O)c1 + ClCl → CCc1cccc(C(=O)C(Cl)C(N)=O)c1 + Cl: chlorination of a saturated carbon | -99 | -97 | 16.9
CCc1cccc(C(=O)CC(N)=O)c1 + O[N+](=O)[O-] → CCc1cc(C(=O)CC(N)=O)ccc1[N+](=O)[O-] + O: nitration of the aromatic ring with nitric acid | -112 | -104 | 18.3
CCc1cccc(C(=O)CC(N)=O)c1 + ClCl → CCc1cccc(C(=O)CC(N)=O)c1Cl + Cl: chlorination of the aromatic ring | -107 | -103 | 18.0
CCc1cccc(C(=O)CC(N)=O)c1 + O → CCc1cccc(C(O)(O)CC(N)=O)c1: hydration of the carbonyl group | -24 | 25 | -4.4
CCc1cccc(C(=O)CC(N)=O)c1 + CN → CCc1cccc(C(CC(N)=O)=NC)c1 + O: imine formation with methylamine | 4 | 9 | -1.7
O=C(C[SiH3])C(=O)COC(F)(F)F + O → O=C(COC(F)(F)F)C(O)(O)C[SiH3]: hydration of the carbonyl group | -24 | 26 | -4.5
O=C(C[SiH3])C(=O)COC(F)(F)F + C#N → N#CC(O)(COC(F)(F)F)C(=O)C[SiH3]: addition of hydrogen cyanide to the carbonyl group | -64 | -13 | 2.3
O=C(C[SiH3])C(=O)COC(F)(F)F + [H][H] → O=C(COC(F)(F)F)C(O)C[SiH3]: hydrogenation of the C=O bond | -74 | -37 | 6.4
O=C(C[SiH3])C(=O)COC(F)(F)F + O → O=C(C[SiH3])C(O)(O)COC(F)(F)F: hydration of the carbonyl group | -48 | 4 | -0.7
O=C(C[SiH3])C(=O)COC(F)(F)F + CN → CN=C(COC(F)(F)F)C(=O)C[SiH3] + O: imine formation with methylamine | -25 | -17 | 3.0
O=C(C[SiH3])C(=O)COC(F)(F)F + C → CC(=O)C[SiH3] + O=CCOC(F)(F)F: exchange of groups with methane | 17 | 1 | -0.3
O=C(C[SiH3])C(=O)COC(F)(F)F + C#N → N#CC(O)(C[SiH3])C(=O)COC(F)(F)F: addition of hydrogen cyanide to the carbonyl group | -39 | 10 | -1.8
O=C(C[SiH3])C(=O)COC(F)(F)F + ClCl → O=C(C[SiH3])C(=O)C(Cl)OC(F)(F)F + Cl: chlorination of a saturated carbon | -108 | -104 | 18.2
CN(CF)[N+](=O)[O-] + ClCl → O=[N+]([O-])N(CF)CCl + Cl: chlorination of a saturated carbon | -109 | -108 | 19.0
CN(CF)[N+](=O)[O-] + ClCl → CN(C(F)Cl)[N+](=O)[O-] + Cl: chlorination of a saturated carbon | -113 | -111 | 19.4
O=C(CCl)c1cccc(Cc2ccccc2)c1 + ClCl → O=C(CCl)c1cccc(Cc2cccc(Cl)c2)c1 + Cl: chlorination of the aromatic ring | -123 | -119 | 20.9
O=C(CCl)c1cccc(Cc2ccccc2)c1 + ClCl → O=C(c1cccc(Cc2ccccc2)c1)C(Cl)Cl + Cl: chlorination of a saturated carbon | -104 | -100 | 17.5
O=C(CCl)c1cccc(Cc2ccccc2)c1 + CO → COC(O)(CCl)c1cccc(Cc2ccccc2)c1: addition of methanol to the carbonyl group | -45 | 11 | -1.9
O=C(CCl)c1cccc(Cc2ccccc2)c1 + [H][H] → OC(CCl)c1cccc(Cc2ccccc2)c1: hydrogenation of the C=O bond | -71 | -34 | 5.9
O=C(CCl)c1cccc(Cc2ccccc2)c1 + C → Cc1cccc(C(=O)CCl)c1 + Cc1ccccc1: exchange of groups with methane | 13 | -4 | 0.8
O=C(CCl)c1cccc(Cc2ccccc2)c1 + O[N+](=O)[O-] → O=C(CCl)c1cccc(Cc2ccccc2)c1[N+](=O)[O-] + O: nitration of the aromatic ring with nitric acid | -99 | -91 | 15.9
O=C(CCl)c1cccc(Cc2ccccc2)c1 + O → O=C(CO)c1cccc(Cc2ccccc2)c1 + Cl: exchange of chlorine for hydroxyl | 4 | 6 | -1.1
O=C(CCl)c1cccc(Cc2ccccc2)c1 + CN → CN=C(CCl)c1cccc(Cc2ccccc2)c1 + O: imine formation with methylamine | -4 | 1 | -0.3